Calculated bond lengths and angles (gas phase, atoms numbered as in the SMILES, hydrogens last)

**C[C@]12CCCN[C@@H]1CC[C@@H](OCB(O)O)N2**

bond	length (Å)
C1-C2	1.528
C2-C3	1.528
C3-C4	1.528
C4-C5	1.528
C5-N6	1.461
N6-C7	1.456
C7-C8	1.519
C8-C9	1.528
C9-C10	1.519
C10-O11	1.406
O11-C12	1.428
C12-B13	1.585
B13-O14	1.353
B13-O15	1.362
C10-N16	1.459
C7-C2	1.546
N16-C2	1.472

angle	value (degrees)
C1-C2-C3	109.7
C1-C2-C7	112.8
C1-C2-N16	108.6
C3-C2-C7	107.6
C3-C2-N16	108.2
C7-C2-N16	109.9
C2-C3-C4	111.9
C3-C4-C5	111.2
C4-C5-N6	114.3
C5-N6-C7	111.0
N6-C7-C8	112.2
N6-C7-C2	114.2
C8-C7-C2	111.6
C7-C8-C9	110.0

**C[C@]12CCCN[C@@H]1CCSC2**

bond	length (Å)
C1-C2	1.530
C2-C3	1.538
C3-C4	1.524
C4-C5	1.519
C5-N6	1.458
N6-C7	1.461
C7-C8	1.528
C8-C9	1.531
C9-S10	1.803
S10-C11	1.814
C7-C2	1.539
C11-C2	1.552

angle	value (degrees)
C1-C2-C3	110.0
C1-C2-C7	110.9
C1-C2-C11	109.5
C3-C2-C7	107.7
C3-C2-C11	107.7
C7-C2-C11	111.0
C2-C3-C4	113.1
C3-C4-C5	109.5
C4-C5-N6	108.7
C5-N6-C7	112.4
N6-C7-C8	108.3
N6-C7-C2	109.7
C8-C7-C2	113.8
C7-C8-C9	114.3

**C[C@]12CCCO[C@H]1[C@](COC(F)(F)F)(NN)OC2**

bond	length (Å)
C1-C2	1.525
C2-C3	1.530
C3-C4	1.525
C4-C5	1.537
C5-O6	1.421
O6-C7	1.415
C7-C8	1.546
C8-C9	1.522
C9-O10	1.441
O10-C11	1.334
C11-F12	1.339
C11-F13	1.339
C11-F14	1.322
C8-N15	1.433
N15-N16	1.427
C8-O17	1.432
O17-C18	1.419
C7-C2	1.547
C18-C2	1.529

angle	value (degrees)
C1-C2-C3	111.5
C1-C2-C7	110.7
C1-C2-C18	110.0
C3-C2-C7	109.3
C3-C2-C18	113.6
C7-C2-C18	101.3
C2-C3-C4	109.8
C3-C4-C5	109.7
C4-C5-O6	112.0
C5-O6-C7	111.2
O6-C7-C8	109.0
O6-C7-C2	111.3
C8-C7-C2	105.5
C7-C8-C9	111.1

**C[C@]12CCCO[C@H]1[C@@](COC(F)(F)F)(NN)OC2**

bond	length (Å)
C1-C2	1.525
C2-C3	1.526
C3-C4	1.530
C4-C5	1.536
C5-O6	1.422
O6-C7	1.410
C7-C8	1.539
C8-C9	1.518
C9-O10	1.443
O10-C11	1.332
C11-F12	1.340
C11-F13	1.342
C11-F14	1.321
C8-N15	1.444
N15-N16	1.426
C8-O17	1.411
O17-C18	1.427
C7-C2	1.555
C18-C2	1.536

angle	value (degrees)
C1-C2-C3	111.9
C1-C2-C7	110.8
C1-C2-C18	110.5
C3-C2-C7	108.4
C3-C2-C18	112.5
C7-C2-C18	102.3
C2-C3-C4	111.5
C3-C4-C5	110.1
C4-C5-O6	111.1
C5-O6-C7	110.1
O6-C7-C8	111.3
O6-C7-C2	113.7
C8-C7-C2	104.3
C7-C8-C9	114.6